Computed positions (Å) and forces (eV/Å, ±0.009), one bond to hydrogen stretched or pressed. Atoms in the order of the SMILES, hydrogens last

molecule                              bond     relaxed length (Å)  length (Å)  force on H, away from its neighbour (eV/Å)  energy above the relaxed shape (eV)
CS(=O)(=O)CC=C=COc1ccccc1             C12–H24  1.081               1.405       -4.773                                      1.040
CP(C)COC[Si](C)(C)C                   C3–H15   1.089               1.415       -4.493                                      0.991
C[Si](C)(C)[C@H]1CC[C@H](C(N)=O)C1=O  C7–H26   1.087               0.999       3.759                                       0.149
C=C[C@H](CCO)O/C=C/B(O)O              C4–H17   1.090               0.960       6.338                                       0.364
COC(=O)[C@H]1O[C@H]1C(N)=O            C1–H13   1.084               0.996       3.880                                       0.155
N#C[C@H]1CC[C@@H](C2CCC2)C1=O         C6–H18   1.090               1.309       -3.859                                      0.517

CS(=O)(=O)CC=C=COc1ccccc1:

27
positions, forces
C -0.367 -1.814 -0.640 -0.042 -0.018 0.007
S -0.072 -1.689 -2.374 -0.039 -0.006 -0.012
O 1.344 -1.752 -2.593 0.028 -0.003 -0.008
O -0.947 -2.599 -3.053 0.019 0.012 0.012
C -0.607 -0.034 -2.783 -0.035 0.000 0.023
C 0.238 1.009 -2.121 0.018 0.036 0.031
C -0.221 1.828 -1.207 0.023 -0.047 -0.059
C -0.667 2.692 -0.329 -0.009 -0.002 0.020
O -0.732 2.515 1.031 -0.009 -0.023 0.026
C -0.161 1.363 1.542 0.104 0.035 -0.041
C -0.981 0.488 2.236 -0.306 -0.218 0.187
C -0.424 -0.643 2.825 -2.390 -2.586 2.074
C 0.938 -0.894 2.711 -0.140 -0.313 0.208
C 1.749 -0.006 2.008 -0.108 0.116 -0.046
C 1.204 1.131 1.422 0.021 -0.036 0.017
H -0.046 -2.816 -0.363 0.002 0.005 0.000
H -1.430 -1.691 -0.446 0.028 -0.002 -0.009
H 0.222 -1.068 -0.116 0.006 0.014 0.011
H -1.659 0.049 -2.513 0.022 -0.005 -0.007
H -0.510 -0.010 -3.869 -0.001 0.001 -0.015
H 1.283 1.039 -2.411 -0.017 -0.005 0.005
H -1.061 3.655 -0.615 -0.005 0.011 0.007
H -2.037 0.705 2.314 0.011 0.015 -0.011
H -1.247 -1.532 3.536 2.794 3.021 -2.418
H 1.368 -1.774 3.167 0.008 0.020 -0.010
H 2.809 -0.194 1.921 0.012 -0.026 0.012
H 1.823 1.833 0.883 0.005 0.006 -0.006

CP(C)COC[Si](C)(C)C:

29
positions, forces
C 1.521 2.438 1.804 0.109 -0.038 -0.069
P 0.964 3.266 0.262 -0.129 0.098 -0.210
C 2.155 2.534 -0.928 -1.015 1.013 -3.362
C -0.507 2.222 -0.111 -0.020 0.013 -0.015
O -0.211 0.841 -0.074 0.019 0.005 0.010
C -1.345 0.034 -0.373 -0.004 -0.017 -0.007
Si -0.832 -1.775 -0.205 -0.002 -0.001 0.002
C -0.248 -2.051 1.545 -0.027 -0.014 -0.012
C -2.322 -2.838 -0.581 0.006 0.003 0.020
C 0.547 -2.123 -1.411 0.011 0.017 0.005
H 2.483 2.852 2.102 -0.002 -0.003 0.006
H 0.808 2.640 2.601 -0.034 0.015 0.003
H 1.613 1.362 1.669 -0.002 -0.024 0.017
H 3.148 2.934 -0.727 -0.030 0.089 -0.277
H 1.794 2.906 -2.245 1.163 -1.198 4.171
H 2.177 1.448 -0.854 -0.077 0.030 -0.290
H -0.888 2.504 -1.101 0.026 0.008 0.017
H -1.289 2.462 0.620 0.002 -0.001 0.000
H -1.710 0.256 -1.386 -0.002 -0.001 0.004
H -2.168 0.269 0.317 -0.003 0.003 0.001
H 0.088 -3.078 1.695 0.002 -0.004 -0.002
H -1.046 -1.852 2.261 0.000 0.000 0.003
H 0.583 -1.385 1.777 0.019 0.016 0.005
H -2.672 -2.688 -1.603 -0.003 0.002 -0.008
H -2.081 -3.896 -0.466 0.000 0.002 -0.005
H -3.150 -2.614 0.094 0.003 -0.001 -0.004
H 0.894 -3.153 -1.328 0.003 -0.004 0.001
H 0.223 -1.961 -2.440 -0.001 0.000 0.000
H 1.395 -1.463 -1.219 -0.011 -0.008 -0.005

C[Si](C)(C)[C@H]1CC[C@H](C(N)=O)C1=O:

30
positions, forces
C 0.798 -2.123 0.991 -0.016 -0.026 0.016
Si -0.856 -1.504 0.383 -0.012 -0.009 -0.003
C -1.367 -2.434 -1.147 -0.010 0.008 0.013
C -2.138 -1.697 1.726 -0.011 -0.016 -0.024
C -0.767 0.347 -0.055 -0.009 0.015 -0.001
C -0.376 1.275 1.107 -0.014 -0.038 0.005
C 1.153 1.403 1.005 -1.199 -2.988 -1.517
C 1.440 1.376 -0.489 0.012 -0.049 -0.058
C 1.503 2.779 -1.108 -0.016 0.014 0.055
N 1.643 2.775 -2.457 0.010 0.045 -0.002
O 1.470 3.790 -0.435 0.003 -0.053 -0.015
C 0.275 0.596 -1.103 0.006 -0.012 -0.014
O 0.226 0.259 -2.269 -0.003 0.004 0.000
H 1.587 -1.958 0.256 0.012 0.008 -0.013
H 0.743 -3.197 1.179 0.003 0.015 -0.007
H 1.095 -1.642 1.924 0.003 0.003 0.005
H -1.410 -3.506 -0.953 0.003 -0.009 0.005
H -2.354 -2.115 -1.486 -0.002 0.001 -0.001
H -0.666 -2.256 -1.961 0.009 0.001 -0.014
H -3.106 -1.312 1.401 0.010 -0.002 0.008
H -2.268 -2.752 1.975 0.004 0.013 0.001
H -1.857 -1.173 2.639 0.002 0.005 0.012
H -1.749 0.565 -0.484 -0.001 -0.006 -0.005
H -0.688 0.905 2.083 -0.004 0.000 -0.012
H -0.829 2.258 0.971 0.012 -0.003 0.004
H 1.490 2.246 1.423 1.252 3.170 1.585
H 1.637 0.554 1.485 -0.020 -0.053 -0.023
H 2.371 0.873 -0.756 -0.018 0.005 0.001
H 1.405 1.936 -2.961 -0.008 -0.016 -0.010
H 1.563 3.661 -2.924 0.004 -0.023 0.008

C=C[C@H](CCO)O/C=C/B(O)O:

25
positions, forces
C -2.044 1.887 -0.332 -0.002 0.016 -0.005
C -0.725 1.844 -0.166 -0.015 -0.011 0.008
C -0.027 0.823 0.678 0.115 0.003 -0.045
C 0.459 1.420 1.988 4.819 -1.846 -3.102
C 1.255 0.435 2.829 0.129 -0.009 -0.048
O 0.531 -0.759 3.094 -0.028 -0.003 -0.007
O 1.141 0.323 0.013 -0.021 -0.026 -0.010
C 0.971 -0.576 -0.978 0.001 -0.003 -0.006
C -0.169 -1.094 -1.464 -0.009 0.021 0.016
B -0.098 -2.130 -2.607 0.006 0.004 -0.005
O -1.210 -2.674 -3.197 -0.037 0.000 0.005
O 1.118 -2.537 -3.077 0.000 -0.019 -0.022
H -2.517 2.671 -0.906 0.009 -0.008 0.011
H -2.688 1.138 0.112 -0.006 -0.004 -0.001
H -0.085 2.596 -0.614 0.009 0.007 -0.007
H -0.701 -0.011 0.890 -0.001 -0.003 0.004
H -0.313 1.715 2.477 -5.087 1.937 3.246
H 1.078 2.295 1.779 0.074 -0.037 -0.049
H 1.473 0.882 3.797 -0.009 -0.002 -0.004
H 2.203 0.207 2.342 0.007 -0.010 0.016
H 0.653 -1.351 2.351 0.000 0.001 0.005
H 1.931 -0.877 -1.375 0.006 0.000 -0.006
H -1.120 -0.754 -1.075 0.006 -0.008 -0.007
H -2.030 -2.343 -2.832 0.026 -0.007 -0.006
H 1.020 -3.168 -3.793 0.008 0.010 0.018

COC(=O)[C@H]1O[C@H]1C(N)=O:

17
positions, forces
C -2.461 0.920 1.287 2.242 1.360 -2.571
O -1.778 -0.221 0.746 0.048 0.013 -0.060
C -0.908 0.064 -0.224 -0.024 -0.033 0.022
O -0.705 1.165 -0.664 0.011 0.010 -0.008
C -0.233 -1.191 -0.682 -0.002 0.008 -0.009
O 0.584 -1.071 -1.831 -0.002 -0.002 0.000
C 1.232 -1.356 -0.598 -0.007 -0.019 -0.008
C 2.150 -0.324 0.001 0.042 0.008 0.023
N 2.224 0.848 -0.661 0.006 -0.033 0.019
O 2.791 -0.611 0.995 -0.022 0.007 -0.020
H -1.744 1.612 1.719 0.032 0.035 -0.056
H -3.024 1.423 0.507 0.046 0.030 -0.040
H -3.068 0.557 1.988 -2.369 -1.423 2.724
H -0.844 -2.083 -0.625 0.007 0.011 0.002
H 1.607 -2.365 -0.484 0.003 0.001 0.001
H 2.728 1.591 -0.213 0.005 0.014 0.005
H 1.503 1.076 -1.323 -0.017 0.012 -0.025

N#C[C@H]1CC[C@@H](C2CCC2)C1=O:

25
positions, forces
N 0.757 -0.212 -4.323 0.010 0.017 -0.035
C 0.477 -0.751 -3.340 -0.013 -0.012 0.044
C 0.167 -1.410 -2.080 -0.011 -0.017 0.028
C 1.346 -1.551 -1.110 -0.034 0.040 -0.001
C 0.661 -1.690 0.255 -0.101 -0.064 0.092
C -0.503 -0.696 0.206 -2.554 -0.919 1.861
C -0.092 0.712 0.619 -0.207 -0.132 0.150
C -1.175 1.808 0.713 0.016 0.058 -0.005
C -0.447 2.345 1.965 -0.007 -0.009 -0.010
C 0.232 0.965 2.109 0.018 0.011 0.009
C -0.914 -0.671 -1.258 -0.172 -0.051 0.099
O -1.898 -0.162 -1.718 0.012 0.018 -0.032
H -0.254 -2.397 -2.298 0.007 0.018 0.002
H 1.952 -0.647 -1.145 0.011 0.009 -0.004
H 1.987 -2.393 -1.357 0.007 -0.016 0.005
H 1.342 -1.488 1.080 -0.008 0.005 0.009
H 0.285 -2.707 0.375 0.014 0.009 -0.006
H -1.527 -1.062 0.934 3.006 1.088 -2.161
H 0.737 1.063 -0.002 -0.006 -0.039 -0.027
H -2.139 1.370 0.969 0.005 -0.015 -0.002
H -1.306 2.471 -0.139 0.007 -0.010 0.012
H 0.276 3.116 1.704 0.005 0.008 -0.002
H -1.056 2.695 2.795 0.000 -0.001 -0.003
H -0.353 0.300 2.745 -0.003 0.001 -0.021
H 1.274 0.933 2.422 0.000 0.006 -0.004